Bonds broken and formed, calculated (isolated molecules, 298.15 K, bond dissociation enthalpies in kcal/mol, ±0.6 kcal/mol)

C#CC1COC(Cc2ccccc2)C1 + chlorine, ClCl → hydrogen chloride, Cl + C#CC1CC(Cc2ccccc2)OC1Cl: ΔH -33.8 kcal/mol
  broken: H-C in C#CC1COC(Cc2ccccc2)C1 95.1, Cl-Cl in chlorine, ClCl 57.8
  formed: H-Cl in hydrogen chloride, Cl 103.0, C-Cl in C#CC1CC(Cc2ccccc2)OC1Cl 83.7

C#CC1COC(NC(C)=O)C1 + hydrogen bromide, Br → C#CC1COC(Br)C1 + acetamide, CC(N)=O: ΔH 1.1 kcal/mol
  broken: C-N in C#CC1COC(NC(C)=O)C1 94.5, Br-H in hydrogen bromide, Br 87.2
  formed: C-Br in C#CC1COC(Br)C1 69.0, N-H in acetamide, CC(N)=O 111.6